Enthalpies of isomers, computed (isolated molecules, 298.15 K):

C9H9FN2S (±2 kJ/mol)

isomer: enthalpy above the lowest of these (kJ/mol)
N#C[C@](N)(CS)c1ccc(F)cc1: 0
CN(C)c1cccc2sc(F)nc12: 4
C=CNC(=S)Nc1ccc(F)cc1: 8

C7H10O2 (±1.7 kJ/mol)

CC1=CCC[C@H]1C(=O)O: 0
C=C(C)C(=O)CC(C)=O: 77
CCC(=O)C(=O)C1CC1: 123
CC#C[C@H](CO)CC=O: 219
C#CC(O)(O)CC(=C)C: 240

C12H12O (±1 kJ/mol)

C#CCc1cccc(/C=C/OC)c1: 0
C#CCc1cccc(/C=C\OC)c1: 4

C5H9BrS (±1.4 kJ/mol)

S[C@H]1CCC[C@@H]1Br: 0
S[C@H]1CC[C@H](Br)C1: 3
CC(C)CC(=S)Br: 47
C=C(C)C[C@H](S)Br: 64
CSC/C=C/CBr: 70
S[C@H](Br)CC1CC1: 100

C11H12N2O3 (±1.1 kJ/mol)

O=[N+]([O-])c1ccc(/N=C/C=C/CCO)cc1: 0
O=[N+]([O-])c1ccc(/N=C/C=C\CCO)cc1: 3
O=[N+]([O-])c1ccc(/N=C\C=C\CCO)cc1: 9
O=[N+]([O-])c1ccc(/N=C\C=C/CCO)cc1: 16

C8H13BO4 (±2 kJ/mol)

O=C(/C=C(\O)C1CCC1)CB(O)O: 0
O=C1OC[C@H](B(O)O)[C@@H]1C1CCC1: 4
C=C[C@@H](C[C@@H](C=C)B(O)O)C(=O)O: 14
O=C(/C=C(\O)B(O)O)CC1CCC1: 32
C=C[C@H](OC/C=C\B(O)O)[C@@H]1CO1: 232

C13H25NO3 (±1.1 kJ/mol)

CCO[C@H]1CCC[C@@H](NC(C)=O)C[C@@H]1OCC: 0
CCO[C@H]1CCC[C@H](NC(C)=O)C[C@@H]1OCC: 6
CCO[C@@H]1CCC[C@H](NC(C)=O)C[C@@H]1OCC: 6
CCO[C@@H]1CCC[C@@H](NC(C)=O)C[C@@H]1OCC: 12

C11H22N2O2S (±1.1 kJ/mol)

CON[C@H]1CSC[C@]2(OC)[C@H](N(C)C)C[C@H]12: 0
CON[C@H]1CSC[C@]2(OC)[C@H]1C[C@@H]2N(C)C: 3
CON[C@H]1CSC[C@]2(OC)[C@H]1C[C@H]2N(C)C: 17
CON[C@H]1CSC[C@]2(OC)[C@@H]1C[C@@H]2N(C)C: 42